Computed geometry (isolated molecules, Å, at the energy minimum)

22
C11H8BrNO
H -1.3572 1.8181 -0.9638
H 0.0403 3.5168 0.4623
H 1.9366 1.2135 -0.3058
C 0.3118 2.5146 0.1587
C -1.8629 1.6809 1.0612
H 0.7767 -2.4423 1.7570
C -0.4090 0.1022 -0.1604
C 0.4307 -1.9110 0.8828
H -0.1163 -2.4078 -2.4324
O -1.7773 2.4420 1.9898
C -0.0750 -1.8928 -1.4840
C 0.0427 -0.5835 0.9700
C 0.3723 -2.5679 -0.3488
C -0.8237 1.5490 -0.0430
C 0.7699 -3.9430 -0.4453
H -0.8127 -0.0398 -2.2621
H 0.0974 -0.0705 1.9215
C -0.4653 -0.5641 -1.3820
N 1.0884 -5.0536 -0.5226
H -2.7310 1.0069 0.9520
C 1.5873 2.1937 -0.0206
Br 2.9764 3.4386 0.2156

Structure: N#Cc1ccc([C@@H](C=O)/C=C/Br)cc1

22
C11H8BrNO
H 1.2394 0.9877 2.6181
C 1.4273 -1.2735 -1.2326
C 0.9638 1.6861 1.8094
C 0.0503 -0.0263 0.3122
H -1.0197 -3.2399 0.0638
O 1.6299 2.6631 1.5780
H 2.2586 -1.3254 -1.9201
H 0.0773 3.0073 -0.3184
C 1.1257 -0.0909 -0.5766
C -1.9402 2.5620 -0.3439
C -0.2667 1.2793 1.0191
C -0.4234 -2.3564 -0.1102
H 1.7297 0.7892 -0.7555
C 0.9570 -3.6375 -1.6752
C -0.6942 2.3501 0.0634
C 0.6500 -2.4102 -0.9988
H -1.5572 -1.1174 1.2197
H -1.0648 1.0817 1.7393
N 1.2021 -4.6291 -2.2207
C -0.7178 -1.1655 0.5398
Br -3.4085 1.5251 0.2241
H -2.2187 3.3405 -1.0348

Structure: N#Cc1ccc([C@@H](C=O)/C=C\Br)cc1

59
C20H37NS
N 1.6374 -1.2153 0.1775
H -0.7479 -3.9611 1.6099
C 1.6119 1.0240 1.2476
H -1.7359 1.0950 -3.1012
C 1.0146 3.4676 2.5082
H -1.6486 2.5231 -1.0859
H -0.5334 5.1426 1.3762
H -2.5320 -2.3393 1.8620
C -1.4543 -0.2365 0.2363
C 0.2625 -2.4757 -1.4195
H 1.0445 -5.5391 -2.0352
C -0.7715 -3.1047 0.9305
H -0.1197 -2.3466 1.3624
C -2.2071 -2.6089 0.8534
H 1.1542 2.6533 3.2164
H 2.8522 0.4307 -0.4285
H 1.3177 -0.7078 -1.8314
H 0.7085 -5.3920 0.3696
C -0.3657 -0.0197 -0.8141
C 2.4132 -0.0187 0.4766
C -1.0393 1.9307 -3.0621
C -1.2021 2.5477 1.9500
H -0.8831 -0.1174 -1.7729
H 0.6516 4.8011 0.1181
H -1.9871 2.4335 1.2054
H -1.0567 1.5903 2.4485
C -2.4084 -1.4061 -0.0594
H 2.3138 1.5457 1.8940
H -0.9216 -4.1724 -0.9169
H -0.2278 3.3400 -1.6939
C -0.7170 2.3689 -1.6354
H -1.4947 2.7528 -3.6137
C 0.0920 3.0807 1.3379
H 3.2450 -0.3404 1.1036
H -0.1326 1.6355 -3.5931
H -1.5622 3.2587 2.6964
H 1.9958 3.7882 2.1520
C 0.7469 -1.0818 -0.9610
C 0.2198 1.4232 -0.8704
C -0.1693 -3.5664 -0.3968
H 1.0799 1.3154 -1.5415
H -3.4406 -1.0680 0.0479
H -2.3063 -1.7108 -1.1032
C 1.6412 -4.8050 -1.4950
H 1.6540 2.7116 -0.0196
H -2.8578 -3.4249 0.5261
S 1.6436 -3.2273 -2.3841
H 2.2904 -1.9533 -0.0642
C -0.2279 4.4067 0.6307
C 1.0276 -4.4848 -0.1463
H 0.5687 4.3009 3.0514
H -0.5455 -2.3117 -2.1306
H 1.7535 -3.9780 0.4924
H -1.0364 4.3244 -0.0874
C 0.8677 2.0735 0.4066
H -1.0194 -0.3522 1.2304
H 2.6653 -5.1651 -1.4261
H 0.9218 0.4883 1.9041
H -2.0436 0.6769 0.2674

Structure: CC[C@@H]1[C@@H]2CCCC[C@@H]3CCS[C@@H]3[C@@H]2NCC[C@@H]1C(C)(C)C

59
C20H37NS
H -0.5937 1.3043 3.6530
H -0.0751 4.1513 -2.8621
C 0.5918 -4.1635 1.4247
H -2.4648 -0.2603 1.7915
C -0.3197 -0.3559 1.4381
C -0.8246 -2.1409 -0.3750
H 0.0719 -1.7454 3.8102
H -2.1094 -3.7469 1.3827
C -0.8631 3.4152 -1.0043
H 0.8474 -0.3241 -2.6519
C -1.6838 2.1664 -1.3509
H 0.9679 -2.3281 -1.4995
H 0.5533 -0.1405 2.0662
H 4.1912 1.9663 -3.7973
H -1.0164 -3.2124 -0.4250
H 2.8908 3.6360 -2.6307
C 1.6436 1.5405 -1.2961
C 0.7891 0.3623 -0.7665
H -2.1309 0.1978 -0.6823
H -2.3537 1.3205 3.7284
H -2.2756 1.4230 0.5505
C -1.5985 -3.4268 2.2911
H 1.5401 -0.2506 -0.2460
H 0.4911 1.8349 -3.0736
H -1.5592 -4.2863 2.9629
C 3.1699 1.7102 -3.5251
H 1.9350 2.1483 -0.4362
H 0.9934 4.3840 -1.4974
H -0.4869 -2.2276 -2.4967
H 0.5961 -4.9726 2.1565
H -2.7289 2.4396 -1.5060
H 2.7367 1.1011 -4.3180
H 0.1109 1.6204 0.7996
C 1.1082 2.4508 -2.4149
C 0.3041 3.6690 -1.9567
H 1.6281 -3.8995 1.2080
C 2.3137 2.9249 -3.2270
H 1.9966 3.4310 -4.1407
C -0.0861 -1.8079 0.9322
C 0.5513 -2.5630 3.2769
H 0.1442 -4.5525 0.5108
H -0.4825 3.3350 0.0154
H -1.8021 -1.6633 -0.4168
H -1.3418 1.7355 -2.2895
C -0.1734 -2.9551 1.9855
C -1.6491 1.0826 -0.2738
H -2.2116 -2.6656 2.7650
C 0.0023 -1.8108 -1.6143
H 0.9769 -1.8282 0.6714
H 0.5895 -3.4201 3.9512
H -1.5462 -0.8986 3.1208
H 1.5795 -2.2654 3.0606
C -0.2683 0.7248 0.2996
C -1.5338 -0.1372 2.3478
H -1.5233 2.0554 2.3639
H -1.4988 4.3015 -1.0065
N 0.1983 -0.3838 -1.8737
C -1.5031 1.2149 3.0556
S 3.1914 0.7854 -1.9656

Structure: CC[C@@H]1[C@@H]2CCCC[C@H]3CCS[C@@H]3[C@@H]2NCC[C@@H]1C(C)(C)C

59
C20H37NS
H -0.5814 0.5568 -0.2158
C 3.1093 -1.0013 -2.5185
H -2.5746 1.2614 3.5451
H 2.7173 -1.6151 -0.4917
H 0.0674 2.5524 2.8157
C -1.8151 -0.6262 -2.3231
H 1.0568 -3.1314 1.2360
H -0.6118 4.5070 1.1274
H 1.3175 3.9862 -0.1553
H -2.4025 -3.1065 -1.4768
H 0.8332 0.0197 -2.1276
H 1.6868 0.8913 1.6552
H 0.5228 2.1454 -1.5639
N 1.3893 -1.1149 1.4805
H 1.3130 2.9793 1.2577
C -1.5121 2.5783 1.3400
H 0.8766 -2.6166 -1.4219
C -0.3168 0.5079 2.3080
H -2.0162 2.8395 4.1074
H -1.1224 3.8026 -0.3897
H -1.2542 -1.3761 0.3494
C -0.8643 -1.8251 -2.3662
H 2.0705 1.8590 -0.8078
H -0.1728 -2.3627 2.2330
C 0.8005 3.1424 0.3077
H -0.8702 -1.8454 -4.5273
H -2.2880 -3.2016 -3.2281
H 4.1783 -1.2053 -2.4612
C 1.0081 -0.4835 -1.1720
H -1.1763 -0.0736 1.9615
H -1.0663 -3.9884 -2.2271
C -0.6407 3.5707 0.5639
C 0.5060 0.5541 -0.1337
C 2.5234 -0.7597 -1.1329
C -0.4777 -2.1147 0.1411
H -0.9925 -3.0728 0.0777
H 0.4881 -0.9508 -3.8548
C 0.1780 -1.7979 -1.2053
H -1.2848 0.3180 -2.4538
H 2.9671 -0.1332 -3.1652
C -0.1414 -1.8281 -3.7153
C 1.0002 1.9357 -0.6008
H 3.0471 0.0772 -0.6671
H 2.6364 -1.8546 -3.0056
H -2.5456 -0.7077 -3.1299
C -1.7037 -3.1058 -2.3119
C 0.4539 -2.2254 1.3413
H -2.3969 3.1131 1.6929
C -0.8005 1.9439 2.5407
C -1.6856 1.8524 3.7800
H 0.4889 -2.7140 -3.8115
H -1.4769 0.6778 5.6138
H -0.1865 1.8579 5.3435
C -0.8635 1.1586 4.8560
H -2.3686 -0.5820 -1.3840
H -1.8853 1.7954 0.6789
C 0.8636 0.2398 1.3475
S 0.1153 -0.1080 3.9827
H 1.8796 -1.1955 2.3611

Structure: CC[C@@H]1[C@@H]2CCCC[C@H]3CCS[C@@H]3[C@H]2NCC[C@H]1C(C)(C)C

42
C14H22ClFN2OS
C 0.6545 -1.3075 -2.0015
H -3.1354 0.7982 -3.1950
H -3.7006 -1.2319 -1.4675
H 1.6602 0.3903 -1.0939
H 0.5312 0.4669 5.4336
Cl 1.9985 -1.2659 -3.2183
C -0.6774 -1.3807 -2.7574
H -1.0632 0.2487 -4.1656
C 1.9740 1.1835 1.5168
C 0.3041 0.8066 3.3056
H -1.7685 -2.8279 -1.7999
H 2.5550 0.5914 0.8094
S -0.2902 0.1301 0.2396
H 1.8768 -0.6118 2.7687
H 2.5242 2.1136 1.6745
C -2.4830 0.2606 -2.5109
H -0.3196 -0.0788 3.1665
H 0.1759 2.8617 2.6448
H 0.5641 2.3600 0.2972
C -1.0661 0.0800 -3.0914
H -0.5816 -2.0121 -3.6422
C 0.0164 0.9395 -2.4268
O 0.5819 -3.6613 -1.6801
H -0.8279 1.5087 5.0153
H 2.4719 0.8046 3.6049
C -0.1600 1.8761 2.3087
H -1.2427 1.9129 2.1931
F -0.4768 2.1355 -1.9358
N -1.7126 -1.8190 -1.8309
C -2.9482 -1.1670 -2.2515
H 1.4306 -1.6117 0.4872
N 1.5856 -2.4598 -0.0366
C 0.1988 1.2517 4.7543
C 1.7481 0.4665 2.8632
H 1.6650 -3.3087 0.4985
H -3.3625 -1.6073 -3.1679
C 0.5741 1.5407 1.0127
H 0.8214 2.1313 4.9276
H -2.4386 0.8105 -1.5749
H 0.7890 1.2022 -3.1471
C 0.9089 -2.5922 -1.2054
C 0.6444 0.0718 -1.3216

Structure: C[C@@H]1CC[C@@H](S[C@@H]2[C@H](F)[C@@H]3CCN[C@@H]3[C@]2(Cl)C(N)=O)C1